Conformers (computed, gas phase, atoms numbered as in the SMILES, hydrogens last, machine-learned potential, ±0.004 eV)

O=S(=O)([C@H]1CC[C@@H]2CCOC[C@H]2SC1)[C@H]1Cc2cncnc2N1

conformer,shape,ΔE (eV)
1,O1-S2-C4-C5 -163°; O1-S2-C15-C16 -55°; C6 on C7 equatorial; S13 on C12 equatorial,0.000
2,O1-S2-C4-C5 -93°; O1-S2-C15-C16 -174°; C6 on C7 equatorial; S13 on C12 equatorial,0.012
3,O1-S2-C4-C5 -77°; O1-S2-C15-C16 69°; C6 on C7 equatorial; S13 on C12 equatorial,0.113
4,O1-S2-C4-C5 -44°; O1-S2-C15-C16 -168°; C6 on C7 equatorial; S13 on C12 equatorial,0.135
5,O1-S2-C4-C5 -54°; O1-S2-C15-C16 -170°; C6 on C7 equatorial; S13 on C12 equatorial,0.217

O=S(=O)([C@H]1CC[C@H]2CCSCC[C@H]2C1)[C@@H](CO)N1CCC1

conformer,shape,ΔE (eV)
1,O1-S2-C4-C5 -17°; O1-S2-C15-C16 51°; S2-C15-C16-O17 -65°; C15-C16-O17-H42 46°; S2-C15-N18-C19 178°; S2 on C4 equatorial; C8 on C7 axial; C12 on C13 equatorial; hydrogen bond O17-H···O1 1.96 Å,0.000
2,O1-S2-C4-C5 -65°; O1-S2-C15-C16 55°; S2-C15-C16-O17 -78°; C15-C16-O17-H42 60°; S2-C15-N18-C19 -83°; hydrogen bond O17-H···O1 2.08 Å,0.078
3,O1-S2-C4-C5 -159°; O1-S2-C15-C16 179°; S2-C15-C16-O17 -64°; C15-C16-O17-H42 44°; S2-C15-N18-C19 178°; hydrogen bond O17-H···O3 1.95 Å,0.109
4,O1-S2-C4-C5 -74°; O1-S2-C15-C16 178°; S2-C15-C16-O17 73°; C15-C16-O17-H42 -178°; S2-C15-N18-C19 177°; S2 on C4 equatorial; C8 on C7 axial; C12 on C13 equatorial,0.131
5,O1-S2-C4-C5 52°; O1-S2-C15-C16 -28°; S2-C15-C16-O17 -174°; C15-C16-O17-H42 -44°; S2-C15-N18-C19 72°; hydrogen bond O17-H···N18 2.25 Å,0.186

O=S(=O)([C@H]1CC[C@@H]2CCSCC[C@H]2C1)[C@H](CO)N1CCC1

conformer,shape,ΔE (eV)
1,O1-S2-C4-C5 165°; O1-S2-C15-C16 -54°; S2-C15-C16-O17 80°; C15-C16-O17-H42 -61°; S2-C15-N18-C19 -168°; S2 on C4 equatorial; C8 on C7 equatorial; C12 on C13 equatorial; hydrogen bond O17-H···O1 2.07 Å,0.000
2,O1-S2-C4-C5 -172°; O1-S2-C15-C16 -47°; S2-C15-C16-O17 72°; C15-C16-O17-H42 -54°; S2-C15-N18-C19 -68°; S2 on C4 equatorial; C8 on C7 equatorial; C12 on C13 equatorial; hydrogen bond O17-H···O1 1.98 Å,0.007
3,O1-S2-C4-C5 -176°; O1-S2-C15-C16 111°; S2-C15-C16-O17 68°; C15-C16-O17-H42 -71°; S2-C15-N18-C19 65°; hydrogen bond O17-H···O3 1.99 Å,0.085
4,O1-S2-C4-C5 -178°; O1-S2-C15-C16 -86°; S2-C15-C16-O17 170°; C15-C16-O17-H42 40°; S2-C15-N18-C19 -68°; S2 on C4 equatorial; C8 on C7 equatorial; C12 on C13 equatorial; hydrogen bond O17-H···N18 2.22 Å,0.099
5,O1-S2-C4-C5 -96°; O1-S2-C15-C16 -63°; S2-C15-C16-O17 -82°; C15-C16-O17-H42 -67°; S2-C15-N18-C19 -78°; S2 on C4 equatorial; C8 on C7 equatorial; C12 on C13 equatorial,0.105

O=S(=O)(C1CCCC1)[C@H]1C[C@H]2Cc3[nH]nnc3C[C@H]21

conformer,shape,ΔE (eV)
1,O1-S2-C4-C5 -50°; O1-S2-C9-C10 -154°,0.000
2,O1-S2-C4-C5 55°; O1-S2-C9-C10 80°,0.046
3,O1-S2-C4-C5 -174°; O1-S2-C9-C10 -157°,0.053
4,O1-S2-C4-C5 60°; O1-S2-C9-C10 -50°,0.053
5,O1-S2-C4-C5 -56°; O1-S2-C9-C10 -31°,0.058